**Bond lengths and angles (calculated, isolated molecules, atoms numbered as in the SMILES, hydrogens last)**

**CC(C)c1ccc(Cl)nc1**

bond: length (Å)
C1-C2: 1.528
C2-C3: 1.528
C2-C4: 1.508
C4:C5: 1.397
C5:C6: 1.384
C6:C7: 1.393
C7-Cl8: 1.734
C7:N9: 1.315
N9:C10: 1.340
C10:C4: 1.389
C1-H11: 1.091
C1-H12: 1.090
C1-H13: 1.089
C2-H14: 1.093
C3-H15: 1.090
C3-H16: 1.091
C3-H17: 1.089
C5-H18: 1.082
C6-H19: 1.079
C10-H20: 1.083

angle: value (degrees)
C1-C2-C3: 110.7
C1-C2-C4: 111.3
C3-C2-C4: 111.4
C2-C4-C5: 122.3
C2-C4-C10: 121.0
C5-C4-C10: 116.7
C4-C5-C6: 119.8
C5-C6-C7: 117.5
C6-C7-Cl8: 118.6
C6-C7-N9: 124.6
Cl8-C7-N9: 116.9
C7-N9-C10: 116.8
N9-C10-C4: 124.6

**CC(C)c1ccc(N(C)C)nc1**

bond: length (Å)
C1-C2: 1.528
C2-C3: 1.527
C2-C4: 1.507
C4:C5: 1.398
C5:C6: 1.380
C6:C7: 1.411
C7-N8: 1.380
N8-C9: 1.451
N8-C10: 1.446
C7:N11: 1.336
N11:C12: 1.337
C12:C4: 1.386
C1-H13: 1.089
C1-H14: 1.090
C1-H15: 1.091
C2-H16: 1.093
C3-H17: 1.090
C3-H18: 1.091
C3-H19: 1.089
C5-H20: 1.083
C6-H21: 1.078
C9-H22: 1.083
C9-H23: 1.088
C9-H24: 1.096
C10-H25: 1.097
C10-H26: 1.087
C10-H27: 1.088
C12-H28: 1.085

angle: value (degrees)
C1-C2-C3: 110.5
C1-C2-C4: 111.2
C3-C2-C4: 111.8
C2-C4-C5: 122.6
C2-C4-C12: 121.6
C5-C4-C12: 115.8
C4-C5-C6: 120.5
C5-C6-C7: 118.8
C6-C7-N8: 121.6
C6-C7-N11: 121.4
N8-C7-N11: 117.0
C7-N8-C9: 117.7
C7-N8-C10: 118.2
C9-N8-C10: 115.8

**CC(C)c1ccc(S(C)(=O)=O)cn1**

bond: length (Å)
C1-C2: 1.527
C2-C3: 1.527
C2-C4: 1.507
C4:C5: 1.396
C5:C6: 1.386
C6:C7: 1.389
C7-S8: 1.761
S8-C9: 1.767
S8=O10: 1.433
S8=O11: 1.432
C7:C12: 1.392
C12:N13: 1.331
N13:C4: 1.341
C1-H14: 1.090
C1-H15: 1.090
C1-H16: 1.089
C2-H17: 1.092
C3-H18: 1.089
C3-H19: 1.090
C3-H20: 1.089
C5-H21: 1.081
C6-H22: 1.081
C9-H23: 1.086
C9-H24: 1.086
C9-H25: 1.088
C12-H26: 1.082

angle: value (degrees)
C1-C2-C3: 110.8
C1-C2-C4: 110.3
C3-C2-C4: 110.3
C2-C4-C5: 121.4
C2-C4-N13: 116.3
C5-C4-N13: 122.4
C4-C5-C6: 119.4
C5-C6-C7: 117.8
C6-C7-S8: 120.4
C6-C7-C12: 119.4
S8-C7-C12: 120.2
C7-S8-C9: 103.5
C7-S8-O10: 107.7
C7-S8-O11: 108.0

**CC(C)c1ccc(S)cn1**

bond: length (Å)
C1-C2: 1.526
C2-C3: 1.527
C2-C4: 1.508
C4:C5: 1.393
C5:C6: 1.386
C6:C7: 1.391
C7-S8: 1.761
C7:C9: 1.395
C9:N10: 1.330
N10:C4: 1.339
C1-H11: 1.090
C1-H12: 1.089
C1-H13: 1.090
C2-H14: 1.093
C3-H15: 1.090
C3-H16: 1.090
C3-H17: 1.089
C5-H18: 1.081
C6-H19: 1.082
S8-H20: 1.337
C9-H21: 1.084

angle: value (degrees)
C1-C2-C3: 110.7
C1-C2-C4: 110.7
C3-C2-C4: 110.3
C2-C4-C5: 121.8
C2-C4-N10: 116.7
C5-C4-N10: 121.5
C4-C5-C6: 119.7
C5-C6-C7: 118.7
C6-C7-S8: 119.3
C6-C7-C9: 117.7
S8-C7-C9: 123.0
C7-C9-N10: 123.7
C9-N10-C4: 118.7

**CC(C)c1ccc(S)nc1**

bond: length (Å)
C1-C2: 1.528
C2-C3: 1.528
C2-C4: 1.508
C4:C5: 1.397
C5:C6: 1.382
C6:C7: 1.398
C7-S8: 1.763
C7:N9: 1.328
N9:C10: 1.339
C10:C4: 1.389
C1-H11: 1.091
C1-H12: 1.090
C1-H13: 1.089
C2-H14: 1.093
C3-H15: 1.090
C3-H16: 1.089
C3-H17: 1.091
C5-H18: 1.082
C6-H19: 1.081
S8-H20: 1.336
C10-H21: 1.084

angle: value (degrees)
C1-C2-C3: 110.7
C1-C2-C4: 111.3
C3-C2-C4: 111.4
C2-C4-C5: 122.2
C2-C4-C10: 121.2
C5-C4-C10: 116.5
C4-C5-C6: 119.9
C5-C6-C7: 118.3
C6-C7-S8: 118.6
C6-C7-N9: 123.2
S8-C7-N9: 118.2
C7-N9-C10: 117.2
N9-C10-C4: 124.8

**CCc1ccc(C#N)nc1**

bond: length (Å)
C1-C2: 1.528
C2-C3: 1.501
C3:C4: 1.390
C4:C5: 1.387
C5:C6: 1.392
C6-C7: 1.443
C7#N8: 1.157
C6:N9: 1.337
N9:C10: 1.330
C10:C3: 1.397
C1-H11: 1.089
C1-H12: 1.089
C1-H13: 1.089
C2-H14: 1.091
C2-H15: 1.090
C4-H16: 1.082
C5-H17: 1.080
C10-H18: 1.084

angle: value (degrees)
C1-C2-C3: 111.7
C2-C3-C4: 122.0
C2-C3-C10: 120.9
C4-C3-C10: 117.1
C3-C4-C5: 119.5
C4-C5-C6: 118.0
C5-C6-C7: 119.4
C5-C6-N9: 123.9
C7-C6-N9: 116.7
C6-C7-N8: 177.6
C6-N9-C10: 116.7
N9-C10-C3: 124.6